Enthalpies of homolysis of CP(C)NC(=O)N[N+](=O)[O-], computed (gas phase, 298.15 K, ±2 kJ/mol)

bond: radicals formed | enthalpy of homolysis (kJ/mol)
- C-P: methyl radical, [CH3] + C[P]NC(=O)N[N+](=O)[O-] | 316
- N-P: C[P]C + [NH]C(=O)N[N+](=O)[O-] | 390
- C-N: CP(C)[NH] + O=[C]N[N+](=O)[O-] | 379
- C-N: CP(C)N[C]=O + [NH][N+](=O)[O-] | 383
- C-H: [CH2]P(C)NC(=O)N[N+](=O)[O-] + hydrogen atom, [H] | 416
- N-H: CP(C)[N]C(=O)N[N+](=O)[O-] + hydrogen atom, [H] | 398
- N-H: CP(C)NC(=O)[N][N+](=O)[O-] + hydrogen atom, [H] | 441
- N-N: CP(C)NC([NH])=O + O=[N+][O-] | 208